# Bond dissociation enthalpies, computed (gas phase, 298.15 K, some bonds left out, ±0.03 eV)

## NC(=O)N(C(=O)COCc1cnc2ccccc2n1)c1nnno1

bond	radicals formed	bond dissociation enthalpy (eV)
C-N	[NH2] + O=[C]N(C(=O)COCc1cnc2ccccc2n1)c1nnno1	4.506
C-N	N[C]=O + O=C(COCc1cnc2ccccc2n1)[N]c1nnno1	3.873
C-N	NC(=O)[N]c1nnno1 + O=[C]COCc1cnc2ccccc2n1	3.844
C-C	NC(=O)N([C]=O)c1nnno1 + [CH2]OCc1cnc2ccccc2n1	3.730
C-O	[CH2]C(=O)N(C(N)=O)c1nnno1 + [O]Cc1cnc2ccccc2n1	3.482
C-O	NC(=O)N(C(=O)C[O])c1nnno1 + [CH2]c1cnc2ccccc2n1	3.286
C-C	[CH2]OCC(=O)N(C(N)=O)c1nnno1 + [c]1cnc2ccccc2n1	4.238
N-H	[NH]C(=O)N(C(=O)COCc1cnc2ccccc2n1)c1nnno1 + [H]	4.942
C-H	NC(=O)N(C(=O)[CH]OCc1cnc2ccccc2n1)c1nnno1 + [H]	3.801
C-H	NC(=O)N(C(=O)CO[CH]c1cnc2ccccc2n1)c1nnno1 + [H]	3.711
C-H	NC(=O)N(C(=O)COCc1[c]nc2ccccc2n1)c1nnno1 + [H]	4.633
C-H	NC(=O)N(C(=O)COCc1cnc2[c]cccc2n1)c1nnno1 + [H]	4.979
C-H	NC(=O)N(C(=O)COCc1cnc2c[c]ccc2n1)c1nnno1 + [H]	4.905
C-H	NC(=O)N(C(=O)COCc1cnc2cc[c]cc2n1)c1nnno1 + [H]	4.913
C-H	NC(=O)N(C(=O)COCc1cnc2ccc[c]c2n1)c1nnno1 + [H]	4.980

## CC1CCCC(Cc2ccccc2)N1

bond	radicals formed	bond dissociation enthalpy (eV)
C-C	[CH3] + [CH]1CCCC(Cc2ccccc2)N1	3.643
C-C	CC1CCC[CH]N1 + [CH2]c1ccccc1	3.158
C-C	[CH2]C1CCCC(C)N1 + [c]1ccccc1	4.539
C-H	[CH2]C1CCCC(Cc2ccccc2)N1 + [H]	4.435
C-H	C[C]1CCCC(Cc2ccccc2)N1 + [H]	3.961
C-H	CC1[CH]CCC(Cc2ccccc2)N1 + [H]	4.368
C-H	CC1C[CH]CC(Cc2ccccc2)N1 + [H]	4.293
C-H	CC1CC[CH]C(Cc2ccccc2)N1 + [H]	4.366
C-H	CC1CCC[C](Cc2ccccc2)N1 + [H]	3.959
C-H	CC1CCCC([CH]c2ccccc2)N1 + [H]	4.099
C-H	CC1CCCC(Cc2[c]cccc2)N1 + [H]	4.876
C-H	CC1CCCC(Cc2c[c]ccc2)N1 + [H]	4.875
C-H	CC1CCCC(Cc2cc[c]cc2)N1 + [H]	4.894
N-H	CC1CCCC(Cc2ccccc2)[N]1 + [H]	4.183

## CC(OS(C)(=O)=O)c1ccc(C#N)cc1

bond	radicals formed	bond dissociation enthalpy (eV)
C-C	[CH3] + CS(=O)(=O)O[CH]c1ccc(C#N)cc1	3.416
C-O	C[CH]c1ccc(C#N)cc1 + CS([O])(=O)=O	3.294
O-S	CC([O])c1ccc(C#N)cc1 + C[S](=O)=O	3.578
C-S	CC(O[S](=O)=O)c1ccc(C#N)cc1 + [CH3]	3.413
C-C	C[CH]OS(C)(=O)=O + N#Cc1cc[c]cc1	4.435
C-C	CC(OS(C)(=O)=O)c1cc[c]cc1 + [C]#N	5.766
C-H	[CH2]C(OS(C)(=O)=O)c1ccc(C#N)cc1 + [H]	4.477
C-H	C[C](OS(C)(=O)=O)c1ccc(C#N)cc1 + [H]	3.811
C-H	[CH2]S(=O)(=O)OC(C)c1ccc(C#N)cc1 + [H]	4.534
C-H	CC(OS(C)(=O)=O)c1[c]cc(C#N)cc1 + [H]	4.918
C-H	CC(OS(C)(=O)=O)c1c[c]c(C#N)cc1 + [H]	4.972

## O=[N+]([O-])Cc1cccc(O[N+](=O)[O-])c1

bond	radicals formed	bond dissociation enthalpy (eV)
C-C	[CH2][N+](=O)[O-] + O=[N+]([O-])Oc1c[c]ccc1	4.423
C-O	O=[N+]([O-])Cc1c[c]ccc1 + [O][N+](=O)[O-]	4.049
C-H	O=[N+]([O-])[CH]c1cccc(O[N+](=O)[O-])c1 + [H]	3.841
C-H	O=[N+]([O-])Cc1[c]ccc(O[N+](=O)[O-])c1 + [H]	4.948
C-H	O=[N+]([O-])Cc1c[c]cc(O[N+](=O)[O-])c1 + [H]	4.932
C-H	O=[N+]([O-])Cc1cc[c]c(O[N+](=O)[O-])c1 + [H]	5.002
C-H	O=[N+]([O-])Cc1[c]c(O[N+](=O)[O-])ccc1 + [H]	5.018
C-N	O=[N+][O-] + [CH2]c1cccc(O[N+](=O)[O-])c1	2.056
N-O	[O]c1cccc(C[N+](=O)[O-])c1 + O=[N+][O-]	0.780